Heats of reaction, computed (isolated molecules, 298.15 K, machine-learned potential, ±3 kJ/mol)

reaction,ΔH (kJ/mol),ΔG (kJ/mol)
CC + Cc1ccnc(C(F)(F)F)c1 ⇌ CCc1ccnc(C(F)(F)F)c1 + C,-10.9,-5.2
CSCC(Cl)c1cccc(S)c1 + Cl ⇌ CSCCc1cccc(S)c1 + ClCl,126.0,122.9